Calculated conformers of Cc1c(C=O)cnc([Si](C)(C)C)c1NC[C@H]1N[C@@H]1C(C)C (isolated molecules, atoms numbered as in the SMILES, hydrogens last, from a machine-learned potential, ±0.4 kJ/mol):

conformer: shape | energy above the lowest (kJ/mol)
1: C2-C3-C4-O5 -6°; N7-C8-Si9-C10 123°; C8-C13-N14-C15 -112°; C13-N14-C15-C16 -173°; N14-C15-C16-N17 -155° | 0.00
2: C2-C3-C4-O5 175°; N7-C8-Si9-C10 -1°; C8-C13-N14-C15 -109°; C13-N14-C15-C16 172°; N14-C15-C16-N17 -34° | 4.76
3: C2-C3-C4-O5 0°; N7-C8-Si9-C10 -115°; C8-C13-N14-C15 102°; C13-N14-C15-C16 180°; N14-C15-C16-N17 -153° | 5.56
4: C2-C3-C4-O5 173°; N7-C8-Si9-C10 -161°; C8-C13-N14-C15 77°; C13-N14-C15-C16 173°; N14-C15-C16-N17 -39° | 5.69
5: C2-C3-C4-O5 -7°; N7-C8-Si9-C10 -109°; C8-C13-N14-C15 -112°; C13-N14-C15-C16 -177°; N14-C15-C16-N17 -155° | 7.84